## Isomers (computed, gas phase, 298.15 K)

### C6H8O5 (±2 kJ/mol)

isomer: ΔH relative to the lowest isomer listed (kJ/mol)
CC(=O)CC(C(=O)O)C(=O)O: 0.0
O=C1O[C@H](C(=O)O)C[C@H]1CO: 52.2
CO[C@H]1C[C@H](C(=O)O)C(=O)O1: 59.8
O=CCC(=O)OCCC(=O)O: 73.1
O=CCC(=O)OC(=O)CCO: 124.1
COC(=O)CC(=O)OCC=O: 127.0
CC(=O)O[C@H](O)C(=O)CC=O: 130.3
CC(=O)COC(=O)OCC=O: 148.1

### C9H12O2 (±0.9 kJ/mol)

C=C/C=C/O[C@H](C=C)C(C)=O: 0.0
C=C/C=C\O[C@H](C=C)C(C)=O: 3.6

### C12H16O2S (±3 kJ/mol)

CC(C)(C)COC(=O)c1cccc(S)c1: 0.0
COC(=O)c1c(S)cccc1C(C)(C)C: 45.5
COCCSC(=O)Cc1ccc(C)cc1: 85.6
CCCOC(=S)Cc1ccc(OC)cc1: 127.2

### C14H20N4S (±1.2 kJ/mol)

C[C@H]([C@H]1CCSC1)[C@H]1CC[C@@H]1Cn1ncnc1C#N: 0.0
C[C@H]([C@@H]1CCSC1)[C@H]1CC[C@@H]1Cn1ncnc1C#N: 0.4
C[C@H]([C@H]1CCSC1)[C@H]1CC[C@H]1Cn1ncnc1C#N: 11.5
C[C@H]([C@@H]1CCSC1)[C@H]1CC[C@H]1Cn1ncnc1C#N: 12.1

### C16H26FNOSSi (±1.3 kJ/mol)

CCO[C@H](F)[Si@@](C)(C[C@@H](C)Sc1ccccn1)C1CCC1: 0.0
CCO[C@H](F)[Si@@](C)(C[C@H](C)Sc1ccccn1)C1CCC1: 6.7
CCO[C@H](F)[Si@](C)(C[C@H](C)Sc1ccccn1)C1CCC1: 6.8
CCO[C@H](F)[Si@](C)(C[C@@H](C)Sc1ccccn1)C1CCC1: 10.2

### C4H9NO (±0.7 kJ/mol)

CO[C@H]1C[C@@H]1N: 0.0
CO[C@H]1C[C@H]1N: 8.2

### C16H19N7 (±1.4 kJ/mol)

C#C[C@]1([C@H](C)CC#N)CCN[C@@H]([C@H](C#N)Nc2cnnnc2)C1: 0.0
C#C[C@]1([C@H](C)CC#N)CCN[C@@H]([C@@H](C#N)Nc2cnnnc2)C1: 12.3
C#C[C@]1([C@@H](C)CC#N)CCN[C@H]([C@@H](C#N)Nc2cnnnc2)C1: 14.7

### C8H12N2OS (±2 kJ/mol)

N=C(Cc1cccs1)OCCN: 0.0
N=C(CCN)OCc1cccs1: 6.4
C[S@](=O)[C@@H](N)Cc1ccncc1: 26.3
CO/C(CN)=N/Cc1cccs1: 41.9
CN(C)[C@H](Cc1cccs1)N=O: 236.1